# Conformers, calculated (isolated molecules, atoms numbered as in the SMILES, hydrogens last, machine-learned potential, ±0.4 kJ/mol)

## N#CCNC(=O)NCCl

conformer	shape	energy above the lowest (kJ/mol)
1	C2-C3-N4-C5 -78°; C3-N4-C5-O6 -6°; N4-C5-N7-C8 1°; C5-N7-C8-Cl9 -73°	0.0
2	C2-C3-N4-C5 173°; C3-N4-C5-O6 -6°; N4-C5-N7-C8 -1°; C5-N7-C8-Cl9 -73°	0.3
3	C2-C3-N4-C5 -94°; C3-N4-C5-O6 -12°; N4-C5-N7-C8 -168°; C5-N7-C8-Cl9 84°	1.5
4	C2-C3-N4-C5 -167°; C3-N4-C5-O6 8°; N4-C5-N7-C8 164°; C5-N7-C8-Cl9 -85°	2.2
5	C2-C3-N4-C5 -80°; C3-N4-C5-O6 -153°; N4-C5-N7-C8 172°; C5-N7-C8-Cl9 -81°	9.4

## CS(=O)(=O)c1ccc(-c2ccccc2)cc1

conformer	shape	energy above the lowest (kJ/mol)
1	C1-S2-C5-C6 90°; C7-C8-C9-C10 39°	0.0
2	C1-S2-C5-C6 89°; C7-C8-C9-C10 90°	9.6

## N#Cc1ccc(C2CC2)s1

conformer	shape	energy above the lowest (kJ/mol)
1	C5-C6-C7-C8 -29°	0.0
2	C5-C6-C7-C8 34°	0.2

## O[C@H](CS)CBr

conformer	shape	energy above the lowest (kJ/mol)
1	H7-O1-C2-C3 49°; O1-C2-C3-S4 -58°; C2-C3-S4-H11 -78°; O1-C2-C5-Br6 -176°	0.0
2	H7-O1-C2-C3 176°; O1-C2-C3-S4 -63°; C2-C3-S4-H11 57°; O1-C2-C5-Br6 -62°	2.2

## C1NC[C@H]2CCS[C@H]2N1

conformer	shape	energy above the lowest (kJ/mol)
1	C5 on C4 axial; S7 on C8 equatorial	0.0
2	C5 on C4 axial; S7 on C8 equatorial	0.2
3	C5 on C4 axial; S7 on C8 equatorial	10.3
4	differs in other angles	21.4

## C1NC[C@H]2CCS[C@@H]2N1

conformer	shape	energy above the lowest (kJ/mol)
1	C5 on C4 equatorial; S7 on C8 equatorial	0.0
2	C5 on C4 equatorial; S7 on C8 equatorial	5.4
3	differs in other angles	26.5
4	differs in other angles	31.1